## Proton affinities, calculated (isolated molecules, 298.15 K, ±0.5 kcal/mol)

### C1CCC2CCC2NC1

| ion formed | atom | proton affinity (kcal/mol) |
| --- | --- | --- |
| C1CCC2CCC2[NH2+]C1 | N | 230.8 |

### CC(C)COC(=O)C=CC(N)=O

| ion formed | atom | proton affinity (kcal/mol) |
| --- | --- | --- |
| CC(C)COC(=O)C=CC(N)=[OH+] | O | 213.2 |

### CSC1CCC(N(C)C)C1

| ion formed | atom | proton affinity (kcal/mol) |
| --- | --- | --- |
| CSC1CCC([NH+](C)C)C1 | N | 237.7 |
| C[SH+]C1CCC(N(C)C)C1 | S | 211.9 |

### C=CC(OCC=CC(=C)C)C1CC1

| ion formed | atom | proton affinity (kcal/mol) |
| --- | --- | --- |
| C=CC([OH+]CC=CC(=C)C)C1CC1 | O | 209.2 |

### CC(C)c1cccc(C(=O)CC(N)=O)c1

| ion formed | atom | proton affinity (kcal/mol) |
| --- | --- | --- |
| CC(C)c1cccc(C(=O)CC(N)=[OH+])c1 | O | 220.3 |
| CC(C)c1cccc(C(=[OH+])CC(N)=O)c1 | O | 205.2 |